## Computed geometry (isolated molecules, Å, at the energy minimum)

### CNC(=O)c1n[nH]c([Si](C)(C)C)c1C(C)=O, C10H17N3O2Si

Rotational constants (GHz): 0.887, 0.286, 0.234

33
CNC(=O)c1n[nH]c([Si](C)(C)C)c1C(C)=O C10H17N3O2Si
C -2.469 4.540 -1.246
N -1.488 3.573 -0.806
C -1.768 2.254 -0.836
O -2.797 1.803 -1.317
C -0.713 1.394 -0.224
N 0.162 1.983 0.590
N 0.941 0.987 1.025
C 0.619 -0.234 0.544
Si 1.587 -1.774 1.045
C 2.950 -1.090 2.143
C 0.540 -2.926 2.060
C 2.376 -2.586 -0.430
C -0.474 -0.005 -0.296
C -1.070 -1.124 -1.060
C -2.045 -0.883 -2.170
O -0.711 -2.257 -0.778
H -2.839 4.262 -2.230
H -3.320 4.587 -0.566
H -1.998 5.516 -1.301
H -0.679 3.861 -0.284
H 1.686 1.200 1.665
H 3.585 -1.906 2.492
H 3.595 -0.388 1.612
H 2.555 -0.595 3.033
H 0.109 -2.406 2.916
H -0.268 -3.343 1.463
H 1.153 -3.744 2.442
H 2.972 -1.868 -0.995
H 3.045 -3.382 -0.095
H 1.629 -3.018 -1.091
H -2.205 -1.819 -2.694
H -2.979 -0.500 -1.763
H -1.678 -0.115 -2.848

### CNC(=O)n1cnc(/N=C/[C@@H]2CS[C@H]3CN(CO)CCCC[C@H]23)n1, C15H24N6O2S

Rotational constants (GHz): 0.457, 0.090, 0.082

48
CNC(=O)n1cnc(/N=C/[C@@H]2CS[C@H]3CN(CO)CCCC[C@H]23)n1 C15H24N6O2S
C -6.091 1.875 -4.464
N -4.964 1.807 -3.560
C -3.758 2.272 -3.908
O -3.427 2.777 -4.956
N -2.796 2.115 -2.865
C -1.494 2.470 -2.902
N -0.909 2.165 -1.769
C -1.928 1.607 -1.039
N -1.816 1.099 0.252
C -0.713 1.322 0.859
C -0.470 0.751 2.215
C 0.181 1.774 3.144
S 1.961 1.760 2.754
C 1.888 0.170 1.851
C 3.060 -0.708 2.255
N 3.009 -1.996 1.587
C 3.906 -2.957 2.150
O 5.294 -2.701 1.943
C 3.074 -1.920 0.122
C 1.775 -2.349 -0.548
C 0.531 -1.507 -0.257
C 0.042 -1.554 1.199
C 0.516 -0.436 2.148
N -3.089 1.550 -1.666
H -6.841 2.573 -4.099
H -6.541 0.892 -4.578
H -5.727 2.217 -5.427
H -5.052 1.427 -2.632
H -1.053 2.932 -3.767
H 0.083 1.909 0.396
H -1.428 0.412 2.611
H -0.205 2.781 2.996
H 0.030 1.489 4.183
H 1.967 0.405 0.791
H 3.012 -0.877 3.334
H 3.995 -0.163 2.045
H 3.695 -3.037 3.218
H 3.729 -3.921 1.678
H 5.553 -1.962 2.497
H 3.344 -0.906 -0.189
H 3.885 -2.560 -0.228
H 1.944 -2.358 -1.628
H 1.569 -3.382 -0.254
H 0.688 -0.479 -0.594
H -0.272 -1.893 -0.889
H -1.050 -1.524 1.199
H 0.332 -2.514 1.622
H 0.560 -0.844 3.164